Bond dissociation enthalpy by substituent, computed (isolated molecules, 298.15 K, from a machine-learned potential, ±3 kJ/mol)

substituent: molecule | product | bond dissociation enthalpy (kJ/mol)
- 2-furyl: O=C(Cc1ccco1)C(O)Oc1ccccc1 | O=C([CH]c1ccco1)C(O)Oc1ccccc1 + [H] | 329
- carboxy: O=C(O)CC(=O)C(O)Oc1ccccc1 | O=C(O)[CH]C(=O)C(O)Oc1ccccc1 + [H] | 391
- hydroxy: O=C(CO)C(O)Oc1ccccc1 | O=C([CH]O)C(O)Oc1ccccc1 + [H] | 333
- fluoro: O=C(CF)C(O)Oc1ccccc1 | O=C([CH]F)C(O)Oc1ccccc1 + [H] | 378
- vinyl: C=CCC(=O)C(O)Oc1ccccc1 | C=C[CH]C(=O)C(O)Oc1ccccc1 + [H] | 336
- H: CC(=O)C(O)Oc1ccccc1 | [CH2]C(=O)C(O)Oc1ccccc1 + [H] | 402
- cyanomethyl: N#CCCC(=O)C(O)Oc1ccccc1 | N#CC[CH]C(=O)C(O)Oc1ccccc1 + [H] | 391

- hydroxymethyl: O=P(O)(O)OP(=O)(O)OCCO | [O]P(=O)(O)O + O=[P](O)OCCO | 520
- acetamido: CC(=O)NCOP(=O)(O)OP(=O)(O)O | CC(=O)NCO[P](=O)O + [O]P(=O)(O)O | 515
- amino: NCOP(=O)(O)OP(=O)(O)O | NCO[P](=O)O + [O]P(=O)(O)O | 525
- carbamoyl: NC(=O)COP(=O)(O)OP(=O)(O)O | NC(=O)CO[P](=O)O + [O]P(=O)(O)O | 535
- dimethylamino: CN(C)COP(=O)(O)OP(=O)(O)O | CN(C)CO[P](=O)O + [O]P(=O)(O)O | 523
- benzyl: O=P(O)(O)OP(=O)(O)OCCc1ccccc1 | [O]P(=O)(O)O + O=[P](O)OCCc1ccccc1 | 525
- methylsulfonyl: CS(=O)(=O)COP(=O)(O)OP(=O)(O)O | CS(=O)(=O)CO[P](=O)O + [O]P(=O)(O)O | 531
- 4-cyanophenyl: N#Cc1ccc(COP(=O)(O)OP(=O)(O)O)cc1 | N#Cc1ccc(CO[P](=O)O)cc1 + [O]P(=O)(O)O | 520
- 4-methoxyphenyl: COc1ccc(COP(=O)(O)OP(=O)(O)O)cc1 | COc1ccc(CO[P](=O)O)cc1 + [O]P(=O)(O)O | 520
- 4-pyridyl: O=P(O)(O)OP(=O)(O)OCc1ccncc1 | [O]P(=O)(O)O + O=[P](O)OCc1ccncc1 | 520
- carboxymethyl: O=C(O)CCOP(=O)(O)OP(=O)(O)O | O=C(O)CCO[P](=O)O + [O]P(=O)(O)O | 513
- cyano: N#CCOP(=O)(O)OP(=O)(O)O | N#CCO[P](=O)O + [O]P(=O)(O)O | 515

- 4-chlorophenyl: O=CN(CCC(=O)O)Cc1ccc(Cl)cc1 | O=C[N]Cc1ccc(Cl)cc1 + [CH2]CC(=O)O | 401
- silyl: O=CN(C[SiH3])CCC(=O)O | O=C[N]C[SiH3] + [CH2]CC(=O)O | 371
- chloro: O=CN(CCl)CCC(=O)O | O=C[N]CCl + [CH2]CC(=O)O | 415
- trifluoromethyl: O=CN(CCC(=O)O)CC(F)(F)F | O=C[N]CC(F)(F)F + [CH2]CC(=O)O | 395
- difluoromethyl: O=CN(CCC(=O)O)CC(F)F | O=C[N]CC(F)F + [CH2]CC(=O)O | 404
- tert-butyl: CC(C)(C)CN(C=O)CCC(=O)O | CC(C)(C)C[N]C=O + [CH2]CC(=O)O | 392
- dimethylphosphino: CP(C)CN(C=O)CCC(=O)O | CP(C)C[N]C=O + [CH2]CC(=O)O | 374
- methoxycarbonyl: COC(=O)CN(C=O)CCC(=O)O | COC(=O)C[N]C=O + [CH2]CC(=O)O | 402
- H: CN(C=O)CCC(=O)O | C[N]C=O + [CH2]CC(=O)O | 395